# Effects of one substituent, computed (isolated molecules, 298.15 K, from a machine-learned potential, ±0.02 eV)

## Bond dissociation enthalpy

substituent	molecule	product	bond dissociation enthalpy (eV)
trimethylsilyl	C[Si](C)(C)CC=O	C[Si](C)(C)C[C]=O + [H]	3.835
dimethylphosphino	CP(C)CC=O	CP(C)C[C]=O + [H]	3.835
bromo	O=CCBr	O=[C]CBr + [H]	3.845
silyl	O=CC[SiH3]	O=[C]C[SiH3] + [H]	3.853
amino	NCC=O	NC[C]=O + [H]	3.853
cyclopropyl	O=CCC1CC1	O=[C]CC1CC1 + [H]	3.857
cyclobutyl	O=CCC1CCC1	O=[C]CC1CCC1 + [H]	3.861
formyl	O=CCC=O	O=[C]CC=O + [H]	3.862
benzyl	O=CCCc1ccccc1	O=[C]CCc1ccccc1 + [H]	3.863
H	CC=O	C[C]=O + [H]	3.865
ethyl	CCCC=O	CCC[C]=O + [H]	3.865
allyl	C=CCCC=O	C=CCC[C]=O + [H]	3.867
4-nitrophenyl	O=CCc1ccc([N+](=O)[O-])cc1	O=[C]Cc1ccc([N+](=O)[O-])cc1 + [H]	3.867
4-cyanophenyl	N#Cc1ccc(CC=O)cc1	N#Cc1ccc(C[C]=O)cc1 + [H]	3.870
methylsulfinyl	CS(=O)CC=O	CS(=O)C[C]=O + [H]	3.871
4-pyridyl	O=CCc1ccncc1	O=[C]Cc1ccncc1 + [H]	3.873
4-(trifluoromethyl)phenyl	O=CCc1ccc(C(F)(F)F)cc1	O=[C]Cc1ccc(C(F)(F)F)cc1 + [H]	3.873
methyl	CCC=O	CC[C]=O + [H]	3.873
4-chlorophenyl	O=CCc1ccc(Cl)cc1	O=[C]Cc1ccc(Cl)cc1 + [H]	3.876
4-aminophenyl	Nc1ccc(CC=O)cc1	Nc1ccc(C[C]=O)cc1 + [H]	3.877
methoxymethyl	COCCC=O	COCC[C]=O + [H]	3.884
2-thienyl	O=CCc1cccs1	O=[C]Cc1cccs1 + [H]	3.885
aminomethyl	NCCC=O	NCC[C]=O + [H]	3.887
phenoxy	O=CCOc1ccccc1	O=[C]COc1ccccc1 + [H]	3.887
mercapto	O=CCS	O=[C]CS + [H]	3.889
fluoromethyl	O=CCCF	O=[C]CCF + [H]	3.894
methoxycarbonyl	COC(=O)CC=O	COC(=O)C[C]=O + [H]	3.897
hydroxymethyl	O=CCCO	O=[C]CCO + [H]	3.903
propynyl	CC#CCC=O	CC#CC[C]=O + [H]	3.903
fluoro	O=CCF	O=[C]CF + [H]	3.903
difluoromethyl	O=CCC(F)F	O=[C]CC(F)F + [H]	3.904
methylthio	CSCC=O	CSC[C]=O + [H]	3.905
2-furyl	O=CCc1ccco1	O=[C]Cc1ccco1 + [H]	3.907
carboxy	O=CCC(=O)O	O=[C]CC(=O)O + [H]	3.910
ethynyl	C#CCC=O	C#CC[C]=O + [H]	3.913
cyanomethyl	N#CCCC=O	N#CCC[C]=O + [H]	3.915
carboxymethyl	O=CCCC(=O)O	O=[C]CCC(=O)O + [H]	3.915
nitro	O=CC[N+](=O)[O-]	O=[C]C[N+](=O)[O-] + [H]	3.923
trifluoromethoxy	O=CCOC(F)(F)F	O=[C]COC(F)(F)F + [H]	3.926
hydroxy	O=CCO	O=[C]CO + [H]	3.966

substituent	molecule	product	bond dissociation enthalpy (eV)
dimethylamino	CC(=O)Nc1ccc(N(C)C)cc1	CC(=O)Nc1c[c]c(N(C)C)cc1 + [H]	4.819
isopropenyl	C=C(C)c1ccc(NC(C)=O)cc1	C=C(C)c1[c]cc(NC(C)=O)cc1 + [H]	4.847
isopropyl	CC(=O)Nc1ccc(C(C)C)cc1	CC(=O)Nc1c[c]c(C(C)C)cc1 + [H]	4.860
ethyl	CCc1ccc(NC(C)=O)cc1	CCc1[c]cc(NC(C)=O)cc1 + [H]	4.875
aminomethyl	CC(=O)Nc1ccc(CN)cc1	CC(=O)Nc1c[c]c(CN)cc1 + [H]	4.876
H	CC(=O)Nc1ccccc1	CC(=O)Nc1c[c]ccc1 + [H]	4.881
formyl	CC(=O)Nc1ccc(C=O)cc1	CC(=O)Nc1c[c]c(C=O)cc1 + [H]	4.911
methoxycarbonyl	COC(=O)c1ccc(NC(C)=O)cc1	COC(=O)c1[c]cc(NC(C)=O)cc1 + [H]	4.926
phenoxy	CC(=O)Nc1ccc(Oc2ccccc2)cc1	CC(=O)Nc1c[c]c(Oc2ccccc2)cc1 + [H]	4.928
ethynyl	C#Cc1ccc(NC(C)=O)cc1	C#Cc1[c]cc(NC(C)=O)cc1 + [H]	4.937
trifluoromethyl	CC(=O)Nc1ccc(C(F)(F)F)cc1	CC(=O)Nc1c[c]c(C(F)(F)F)cc1 + [H]	4.945
methylsulfonyl	CC(=O)Nc1ccc(S(C)(=O)=O)cc1	CC(=O)Nc1c[c]c(S(C)(=O)=O)cc1 + [H]	4.954
chloro	CC(=O)Nc1ccc(Cl)cc1	CC(=O)Nc1c[c]c(Cl)cc1 + [H]	4.958
fluoro	CC(=O)Nc1ccc(F)cc1	CC(=O)Nc1c[c]c(F)cc1 + [H]	4.989

## Hydrolysis of the C(=O)-N bond with O

substituent	molecule	product	reaction enthalpy (eV)
fluoro	O=C(NCF)OCO	NCF + O=C(O)OCO	0.202
bromo	O=C(NCBr)OCO	NCBr + O=C(O)OCO	0.212
chloro	O=C(NCCl)OCO	NCCl + O=C(O)OCO	0.214
cyano	N#CCNC(=O)OCO	N#CCN + O=C(O)OCO	0.255
trifluoromethyl	O=C(NCC(F)(F)F)OCO	NCC(F)(F)F + O=C(O)OCO	0.278
nitro	O=C(NC[N+](=O)[O-])OCO	NC[N+](=O)[O-] + O=C(O)OCO	0.297
ethynyl	C#CCNC(=O)OCO	C#CCN + O=C(O)OCO	0.319
methylsulfonyl	CS(=O)(=O)CNC(=O)OCO	CS(=O)(=O)CN + O=C(O)OCO	0.337
methoxy	COCNC(=O)OCO	COCN + O=C(O)OCO	0.343
carboxy	O=C(O)CNC(=O)OCO	NCC(=O)O + O=C(O)OCO	0.355
acetoxy	CC(=O)OCNC(=O)OCO	CC(=O)OCN + O=C(O)OCO	0.358
mercapto	O=C(NCS)OCO	NCS + O=C(O)OCO	0.360
hydroxymethyl	O=C(NCCO)OCO	NCCO + O=C(O)OCO	0.366
methoxycarbonyl	COC(=O)CNC(=O)OCO	COC(=O)CN + O=C(O)OCO	0.374
formyl	O=CCNC(=O)OCO	NCC=O + O=C(O)OCO	0.386
methylthio	CSCNC(=O)OCO	CSCN + O=C(O)OCO	0.387
hydroxy	O=C(NCO)OCO	NCO + O=C(O)OCO	0.389
dimethylamino	CN(C)CNC(=O)OCO	CN(C)CN + O=C(O)OCO	0.393
vinyl	C=CCNC(=O)OCO	C=CCN + O=C(O)OCO	0.403
acetyl	CC(=O)CNC(=O)OCO	CC(=O)CN + O=C(O)OCO	0.416
phenyl	O=C(NCc1ccccc1)OCO	NCc1ccccc1 + O=C(O)OCO	0.420
H	CNC(=O)OCO	CN + O=C(O)OCO	0.421
cyclopropyl	O=C(NCC1CC1)OCO	NCC1CC1 + O=C(O)OCO	0.423
amino	NCNC(=O)OCO	NCN + O=C(O)OCO	0.427
methyl	CCNC(=O)OCO	CCN + O=C(O)OCO	0.433
ethyl	CCCNC(=O)OCO	CCCN + O=C(O)OCO	0.441
benzyl	O=C(NCCc1ccccc1)OCO	NCCc1ccccc1 + O=C(O)OCO	0.451
aminomethyl	NCCNC(=O)OCO	NCCN + O=C(O)OCO	0.457
isopropyl	CC(C)CNC(=O)OCO	CC(C)CN + O=C(O)OCO	0.457
tert-butyl	CC(C)(C)CNC(=O)OCO	CC(C)(C)CN + O=C(O)OCO	0.467